Calculated deprotonation enthalpies (isolated molecules, 298.15 K, from a machine-learned potential, ±0.02 eV)

NC(=O)C1CC1C=COC(F)(F)F

ion formed	atom	deprotonation enthalpy (eV)
[NH-]C(=O)C1CC1C=COC(F)(F)F	N	15.332
NC(=O)[C-]1CC1C=COC(F)(F)F	C	16.392

NC(=O)C=CC1CC1CC(=O)O

ion formed	atom	deprotonation enthalpy (eV)
NC(=O)C=CC1CC1CC(=O)[O-]	O	14.358
NC(=O)C=CC1CC1[CH-]C(=O)O	C	15.496
[NH-]C(=O)C=CC1CC1CC(=O)O	N	15.515

NC(=O)C=CC1CC1N

ion formed	atom	deprotonation enthalpy (eV)
[NH-]C(=O)C=CC1CC1N	N	15.618

NC=CC1CC1Cl

ion formed	atom	deprotonation enthalpy (eV)
[NH-]C=CC1CC1Cl	N	15.903

NCC1CC1C=CCCl

ion formed	atom	deprotonation enthalpy (eV)
[NH-]CC1CC1C=CCCl	N	16.849

NCC1CC1C=Cc1cccs1

ion formed	atom	deprotonation enthalpy (eV)
[NH-]CC1CC1C=Cc1cccs1	N	17.026

Nc1ccc(C=CC2CC2CCO)cc1

ion formed	atom	deprotonation enthalpy (eV)
[NH-]c1ccc(C=CC2CC2CCO)cc1	N	15.552
Nc1ccc(C=CC2CC2CC[O-])cc1	O	16.202

Nc1ccc(C=CC2CC2c2ccccc2)cc1

ion formed	atom	deprotonation enthalpy (eV)
[NH-]c1ccc(C=CC2CC2c2ccccc2)cc1	N	15.596

O=C(O)C1CC1C=CC1CC1

ion formed	atom	deprotonation enthalpy (eV)
O=C([O-])C1CC1C=CC1CC1	O	14.902
O=C(O)[C-]1CC1C=CC1CC1	C	16.404